## Computed conformers (isolated molecules, atoms numbered as in the SMILES, hydrogens last, machine-learned potential, ±0.004 eV)

### COc1nc2ncsc2c(Cl)c1C=O

conformer  shape                                  ΔE (eV)
1          C1-O2-C3-N4 1°; C10-C12-C13-O14 10°    0.000
2          C1-O2-C3-N4 0°; C10-C12-C13-O14 -178°  0.068

19
COc1nc2ncsc2c(Cl)c1C=O conformer 1, 0.000 eV
C 2.97 0.63 -0.20
O 1.71 1.23 -0.49
C 0.62 0.50 -0.20
N 0.79 -0.69 0.32
C -0.33 -1.38 0.60
N -0.29 -2.64 1.14
C -1.50 -3.08 1.30
S -2.80 -2.04 0.82
C -1.62 -0.88 0.36
C -1.77 0.39 -0.20
Cl -3.37 0.94 -0.50
C -0.63 1.12 -0.50
C -0.64 2.48 -1.10
O -1.62 3.16 -1.24
H 3.09 -0.29 -0.77
H 3.05 0.40 0.86
H 3.71 1.36 -0.50
H -1.72 -4.05 1.71
H 0.35 2.83 -1.42

19
COc1nc2ncsc2c(Cl)c1C=O conformer 2, 0.068 eV
C -1.43 -0.99 2.52
O -0.11 -0.68 2.07
C -0.00 -0.26 0.82
N -1.09 -0.16 0.08
C -0.94 0.27 -1.17
N -2.01 0.41 -2.03
C -1.59 0.83 -3.18
S 0.11 1.10 -3.37
C 0.30 0.60 -1.73
C 1.44 0.48 -0.95
Cl 2.96 0.89 -1.67
C 1.33 0.04 0.36
C 2.53 -0.09 1.22
O 2.54 -0.49 2.36
H -1.31 -1.30 3.55
H -2.07 -0.11 2.46
H -1.87 -1.79 1.93
H -2.25 1.02 -4.01
H 3.46 0.21 0.72

### FC(F)(F)O[C@@H]1O[C@@H]1Br

conformer  shape                                ΔE (eV)
1          F1-C2-O5-C6 178°; C2-O5-C6-O7 -96°   0.000
2          F1-C2-O5-C6 -177°; C2-O5-C6-O7 178°  0.045

11
FC(F)(F)O[C@@H]1O[C@@H]1Br conformer 1, 0.000 eV
F 1.35 -2.43 -0.46
C 1.27 -1.11 -0.44
F 2.11 -0.64 0.47
F 1.68 -0.65 -1.63
O -0.01 -0.77 -0.19
C -0.24 0.59 -0.10
O -0.24 1.15 1.20
C -1.48 1.01 0.54
Br -2.71 -0.26 1.22
H 0.24 1.18 -0.87
H -1.98 1.93 0.26

11
FC(F)(F)O[C@@H]1O[C@@H]1Br conformer 2, 0.045 eV
F -1.93 1.91 0.59
C -0.84 1.20 0.78
F -1.11 0.19 1.60
F 0.06 1.97 1.40
O -0.40 0.78 -0.43
C 0.73 -0.04 -0.38
O 1.12 -0.49 -1.64
C 0.61 -1.45 -0.72
Br -1.08 -2.21 -1.10
H 1.52 0.34 0.27
H 1.31 -2.19 -0.37

### N#Cc1noc(N(COC2CCCCCCC2)OC(F)F)n1

conformer  shape                                                                                            ΔE (eV)
1          O5-C6-N7-C8 -32°; C6-N7-C8-O9 -52°; N7-C8-O9-C10 -76°; C8-O9-C10-C11 170°; C6-N7-O18-C19 -107°   0.000
2          O5-C6-N7-C8 -157°; C6-N7-C8-O9 59°; N7-C8-O9-C10 -126°; C8-O9-C10-C11 157°; C6-N7-O18-C19 116°   0.022
3          O5-C6-N7-C8 39°; C6-N7-C8-O9 54°; N7-C8-O9-C10 89°; C8-O9-C10-C11 79°; C6-N7-O18-C19 114°        0.033
4          O5-C6-N7-C8 -155°; C6-N7-C8-O9 65°; N7-C8-O9-C10 -164°; C8-O9-C10-C11 -151°; C6-N7-O18-C19 115°  0.061
5          O5-C6-N7-C8 -33°; C6-N7-C8-O9 155°; N7-C8-O9-C10 -70°; C8-O9-C10-C11 -77°; C6-N7-O18-C19 -95°    0.093

### CCOC1(C(=O)N[C@@H]2CCC[C@@H]2C(=O)OC)CCCC1

conformer  shape                                                                                                                       ΔE (eV)
1          C1-C2-O3-C4 -162°; C2-O3-C4-C5 78°; O3-C4-C5-O6 -163°; C4-C5-N7-C8 -179°; C5-N7-C8-C9 -162°                                 0.000
2          C1-C2-O3-C4 162°; C2-O3-C4-C5 -71°; O3-C4-C5-O6 157°; C4-C5-N7-C8 178°; C5-N7-C8-C9 -101°; hydrogen bond N7-H···O14 2.23 Å  0.095
3          C1-C2-O3-C4 -167°; C2-O3-C4-C5 70°; O3-C4-C5-O6 -157°; C4-C5-N7-C8 179°; C5-N7-C8-C9 -84°; hydrogen bond N7-H···O14 2.18 Å  0.135
4          C1-C2-O3-C4 -162°; C2-O3-C4-C5 73°; O3-C4-C5-O6 -157°; C4-C5-N7-C8 177°; C5-N7-C8-C9 -158°                                  0.137
5          C1-C2-O3-C4 -179°; C2-O3-C4-C5 -172°; O3-C4-C5-O6 -179°; C4-C5-N7-C8 -179°; C5-N7-C8-C9 -78°                                0.167

### CCOC1(C(=O)N[C@@H]2CCC[C@H]2C(=O)OC)CCCC1

conformer  shape                                                                                        ΔE (eV)
1          C1-C2-O3-C4 -164°; C2-O3-C4-C5 75°; O3-C4-C5-O6 -159°; C4-C5-N7-C8 -176°; C5-N7-C8-C9 -155°  0.000
2          C1-C2-O3-C4 163°; C2-O3-C4-C5 -79°; O3-C4-C5-O6 170°; C4-C5-N7-C8 -169°; C5-N7-C8-C9 -73°    0.066
3          C1-C2-O3-C4 -167°; C2-O3-C4-C5 71°; O3-C4-C5-O6 -154°; C4-C5-N7-C8 177°; C5-N7-C8-C9 -177°   0.095
4          C1-C2-O3-C4 163°; C2-O3-C4-C5 -75°; O3-C4-C5-O6 160°; C4-C5-N7-C8 180°; C5-N7-C8-C9 -79°     0.105
5          C1-C2-O3-C4 64°; C2-O3-C4-C5 -90°; O3-C4-C5-O6 162°; C4-C5-N7-C8 -177°; C5-N7-C8-C9 -171°    0.142

### O=C(Nc1ccccn1)c1cccc(O)c1

conformer  shape                                                                          ΔE (eV)
1          O1-C2-N3-C4 0°; C2-N3-C4-C5 -7°; O1-C2-C10-C11 -26°; C13-C14-O15-H25 1°        0.000
2          O1-C2-N3-C4 -1°; C2-N3-C4-C5 -9°; O1-C2-C10-C11 154°; C13-C14-O15-H25 0°       0.001
3          O1-C2-N3-C4 1°; C2-N3-C4-C5 6°; O1-C2-C10-C11 26°; C13-C14-O15-H25 179°        0.008
4          O1-C2-N3-C4 -155°; C2-N3-C4-C5 16°; O1-C2-C10-C11 -137°; C13-C14-O15-H25 178°  0.214
5          O1-C2-N3-C4 -157°; C2-N3-C4-C5 19°; O1-C2-C10-C11 41°; C13-C14-O15-H25 -179°   0.224